Computed bond strengths of CCCC=CCCC (gas phase, 298.15 K, machine-learned potential, ±0.5 kcal/mol)

bond	radicals formed	bond dissociation enthalpy (kcal/mol)
C-C	methyl radical, [CH3] + [CH2]CC=CCCC	89.7
C-C	ethyl radical, [CH2]C + [CH2]C=CCCC	74.1
C-C	[CH2]CC + [CH]=CCCC	100.8
C-H	[CH2]CCC=CCCC + hydrogen atom, [H]	101.3
C-H	C[CH]CC=CCCC + hydrogen atom, [H]	99.0
C-H	CC[CH]C=CCCC + hydrogen atom, [H]	85.4
C-H	CCC[C]=CCCC + hydrogen atom, [H]	108.2